# Isomers of C5H10O4S (computed, isolated molecules, 298.15 K, from a machine-learned potential, ±0.5 kcal/mol)

isomer	ΔH relative to the lowest isomer listed (kcal/mol)
COCO[C@@]1(S)C[C@@H](O)O1	50.5
C=C(C)COS(=O)(=O)OC	40.5
CC(=O)C[C@@H](O)S(C)(=O)=O	23.4
CSCOC(=O)[C@@H](O)CO	21.1
CO[C@@](O)(S)COC(C)=O	18.6
CSCC(O)(O)OC(C)=O	0.0